Computed positions (bohr), relaxed molecules. Atoms in the order of the SMILES, hydrogens last

atom x y z
C1 -6.406 -0.514 1.475
C2 -3.810 -0.854 0.399
O3 -2.911 -2.819 -0.306
O4 -2.567 1.376 0.301
C5 -0.040 1.206 -0.598
N6 1.524 0.227 1.403
C7 3.858 -0.199 1.082
C8 5.298 0.242 -1.315
O9 4.466 1.217 -3.195
O10 7.687 -0.587 -1.093
H11 -6.256 0.186 3.403
H12 -7.394 -2.308 1.448
H13 -7.434 0.888 0.378
H14 0.029 0.014 -2.269
H15 0.502 3.126 -1.081
H16 4.943 -0.949 2.651
H17 8.511 -0.252 -2.687

Bonds of each atom but hydrogen, with their lengths:
C1: C2 2.831, H11 2.057, H12 2.048, H13 2.056
C2: C1 2.831, O3 2.273, O4 2.555
O3: C2 2.273
O4: C2 2.555, C5 2.688
C5: O4 2.688, N6 2.722, H14 2.054, H15 2.053
N6: C5 2.722, C7 2.394
C7: N6 2.394, C8 2.831, H16 2.050
C8: C7 2.831, O9 2.275, O10 2.538
O9: C8 2.275
O10: C8 2.538, H17 1.825

Double bonds: C2=O3, N6=C7, C8=O9

SMILES: CC(=O)OC/N=C\C(=O)O

---

atom x y z
C1 -0.633 2.024 -6.263
C2 -1.751 -0.393 -5.330
O3 -3.227 -1.719 -6.410
O4 -0.829 -0.923 -2.952
C5 -1.703 -3.073 -1.817
C6 -0.949 -3.812 0.480
C7 0.855 -2.598 2.224
O8 1.065 -3.475 4.353
C9 2.352 -0.289 1.493
C10 0.899 2.139 2.134
C11 -0.058 2.173 4.853
O12 1.850 1.578 6.626
H13 1.418 1.906 -6.207
H14 -1.203 3.561 -5.019
H15 -1.281 2.383 -8.171
H16 -3.064 -4.121 -2.921
H17 -1.804 -5.517 1.208
H18 2.830 -0.315 -0.503
H19 4.086 -0.340 2.601
H20 2.168 3.735 1.833
H21 -0.707 2.367 0.858
H22 -1.654 0.872 5.055
H23 -0.739 4.058 5.320
H24 2.083 -0.227 6.554

Bonds of each atom but hydrogen, with their lengths:
C1: C2 2.822, H13 2.055, H14 2.058, H15 2.047
C2: C1 2.822, O3 2.259, O4 2.605
O3: C2 2.259
O4: C2 2.605, C5 2.584
C5: O4 2.584, C6 2.528, H16 2.042
C6: C5 2.528, C7 2.787, H17 2.042
C7: C6 2.787, O8 2.312, C9 2.847
O8: C7 2.312
C9: C7 2.847, C10 2.901, H18 2.053, H19 2.058
C10: C9 2.901, C11 2.883, H20 2.061, H21 2.064
C11: C10 2.883, O12 2.672, H22 2.069, H23 2.058
O12: C11 2.672, H24 1.821

Double bonds: C2=O3, C5=C6, C7=O8

SMILES: CC(=O)O/C=C\C(=O)CCCO

---

atom x y z
C1 2.129 -1.693 7.038
O2 3.008 -0.233 4.930
C3 2.028 -0.905 2.702
O4 0.563 -2.638 2.450
C5 2.908 0.829 0.590
C6 2.978 -0.583 -1.863
C7 1.336 -0.184 -3.728
C8 -0.707 1.777 -3.656
C9 -3.374 0.629 -3.882
C10 -4.164 -1.103 -1.727
O11 -2.902 -3.458 -1.783
C12 -0.490 3.437 -1.374
C13 1.122 3.048 0.520
H14 3.109 -0.941 8.671
H15 0.097 -1.485 7.246
H16 2.580 -3.677 6.763
H17 4.791 1.493 1.114
H18 4.394 -2.048 -2.048
H19 1.444 -1.332 -5.418
H20 -0.470 2.977 -5.327
H21 -4.732 2.181 -4.004
H22 -3.502 -0.434 -5.647
H23 -3.866 -0.163 0.090
H24 -6.182 -1.483 -1.900
H25 -1.531 -3.387 -0.586
H26 -1.745 5.055 -1.290
H27 1.172 4.321 2.120

Bonds of each atom but hydrogen, with their lengths:
C1: O2 2.711, H14 2.048, H15 2.053, H16 2.053
O2: C1 2.711, C3 2.525
C3: O2 2.525, O4 2.283, C5 2.871
O4: C3 2.283
C5: C3 2.871, C6 2.831, C13 2.849, H17 2.064
C6: C5 2.831, C7 2.517, H18 2.046
C7: C6 2.517, C8 2.833, H19 2.046
C8: C7 2.833, C9 2.912, C12 2.830, H20 2.071
C9: C8 2.912, C10 2.875, H21 2.066, H22 2.064
C10: C9 2.875, O11 2.672, H23 2.067, H24 2.061
O11: C10 2.672, H25 1.821
C12: C8 2.830, C13 2.517, H26 2.049
C13: C5 2.849, C12 2.517, H27 2.045

Double bonds: C3=O4, C6=C7, C12=C13

SMILES: COC(=O)[C@H]1C=C[C@@H](CCO)C=C1

---

atom x y z
C1 -2.281 1.321 5.964
O2 -1.041 0.309 3.840
C3 -1.393 1.838 1.682
C4 -0.019 0.648 -0.537
C5 2.812 0.537 0.014
N6 4.271 0.031 -2.282
C7 -1.208 -1.913 -1.157
C8 -0.309 -3.136 -3.625
C9 -0.647 -1.430 -5.775
N10 -0.920 -0.005 -7.410
H11 -4.316 1.481 5.635
H12 -1.543 3.194 6.436
H13 -1.949 0.048 7.540
H14 -0.651 3.741 2.044
H15 -3.417 2.015 1.266
H16 -0.312 1.918 -2.148
H17 3.357 2.307 0.944
H18 3.178 -0.979 1.360
H19 4.027 1.449 -3.544
H20 6.135 -0.028 -1.877
H21 -0.830 -3.223 0.388
H22 -3.255 -1.672 -1.254
H23 1.690 -3.593 -3.519
H24 -1.374 -4.859 -3.988

Bonds of each atom but hydrogen, with their lengths:
C1: O2 2.660, H11 2.068, H12 2.068, H13 2.053
O2: C1 2.660, C3 2.668
C3: O2 2.668, C4 2.868, H14 2.074, H15 2.074
C4: C3 2.868, C5 2.886, C7 2.891, H16 2.072
C5: C4 2.886, N6 2.767, H17 2.072, H18 2.060
N6: C5 2.767, H19 1.914, H20 1.908
C7: C4 2.891, C8 2.897, H21 2.061, H22 2.063
C8: C7 2.897, C9 2.765, H23 2.053, H24 2.058
C9: C8 2.765, N10 2.186
N10: C9 2.186

Triple bond: C9#N10

SMILES: COC[C@@H](CN)CCC#N

---

atom x y z
C1 0.735 2.945 4.462
C2 -1.000 1.126 3.033
C3 0.147 -1.459 2.951
N4 1.184 -2.531 1.067
C5 1.427 -1.277 -1.246
O6 2.882 0.452 -1.579
C7 -0.077 -2.470 -3.370
C8 -0.662 -0.588 -5.433
Cl9 -2.946 1.665 -4.360
H10 -0.160 4.787 4.649
H11 2.506 3.175 3.442
H12 1.155 2.242 6.353
H13 -2.816 0.990 4.003
H14 -1.344 1.821 1.127
H15 0.131 -2.528 4.709
H16 1.089 -3.989 -4.145
H17 -1.791 -3.333 -2.630
H18 -1.473 -1.499 -7.080
H19 1.011 0.475 -5.953

Bonds of each atom but hydrogen, with their lengths:
C1: C2 2.892, H10 2.056, H11 2.057, H12 2.061
C2: C1 2.892, C3 2.829, H13 2.063, H14 2.058
C3: C2 2.829, N4 2.403, H15 2.058
N4: C3 2.403, C5 2.642
C5: N4 2.642, O6 2.284, C7 2.863
O6: C5 2.284
C7: C5 2.863, C8 2.853, H16 2.066, H17 2.057
C8: C7 2.853, Cl9 3.383, H18 2.049, H19 2.049
Cl9: C8 3.383

Double bonds: C3=N4, C5=O6

SMILES: CC/C=N\C(=O)CCCl

---

atom x y z
O1 0.275 8.148 -2.408
C2 0.972 6.164 -1.547
N3 2.680 5.856 0.399
C4 3.174 3.367 1.036
O5 4.425 2.692 2.809
C6 1.949 1.729 -0.994
C7 0.922 -0.768 -0.107
C8 0.010 -1.119 2.339
C9 -0.987 -3.433 3.071
C10 -1.062 -5.379 1.320
N11 -2.113 -7.832 2.085
O12 -2.881 -8.037 4.251
O13 -2.153 -9.515 0.503
C14 -0.167 -5.098 -1.124
C15 0.831 -2.774 -1.816
C16 0.070 3.536 -2.313
C17 -2.658 3.255 -1.494
F18 -2.818 3.673 1.093
H19 3.404 7.323 1.374
H20 3.480 1.347 -2.330
H21 0.084 0.407 3.690
H22 -1.695 -3.742 4.957
H23 -0.249 -6.669 -2.418
H24 1.562 -2.526 -3.712
H25 0.133 3.378 -4.365
H26 -3.361 1.360 -1.870
H27 -3.828 4.660 -2.432

Bonds of each atom but hydrogen, with their lengths:
O1: C2 2.272
C2: O1 2.272, N3 2.607, C16 2.882
N3: C2 2.607, C4 2.616, H19 1.904
C4: N3 2.616, O5 2.272, C6 2.882
O5: C4 2.272
C6: C4 2.882, C7 2.842, C16 2.922, H20 2.068
C7: C6 2.842, C8 2.634, C15 2.637
C8: C7 2.634, C9 2.624, H21 2.039
C9: C8 2.624, C10 2.619, H22 2.038
C10: C9 2.619, N11 2.776, C14 2.618
N11: C10 2.776, O12 2.307, O13 2.310
O12: N11 2.307
O13: N11 2.310
C14: C10 2.618, C15 2.622, H23 2.037
C15: C7 2.637, C14 2.622, H24 2.047
C16: C2 2.882, C6 2.922, C17 2.862, H25 2.059
C17: C16 2.862, F18 2.625, H26 2.056, H27 2.055
F18: C17 2.625

Double bonds: O1=C2, C4=O5, N11=O12
Aromatic bonds: C7:C8, C7:C15, C8:C9, C9:C10, C10:C14, C14:C15

SMILES: O=C1NC(=O)[C@@H](c2ccc([N+](=O)[O-])cc2)[C@H]1CF

---

atom x y z
C1 -1.733 2.145 1.415
C2 0.432 0.877 1.221
C3 0.570 -1.829 0.423
O4 1.989 -2.154 -1.840
O5 0.460 -1.154 -3.874
H6 -1.783 4.097 2.010
H7 -3.517 1.242 0.994
H8 2.215 1.799 1.632
H9 -1.312 -2.631 0.177
H10 1.620 -2.957 1.791
H11 1.059 0.567 -3.952

Bonds of each atom but hydrogen, with their lengths:
C1: C2 2.516, H6 2.041, H7 2.043
C2: C1 2.516, C3 2.825, H8 2.049
C3: C2 2.825, O4 2.691, H9 2.060, H10 2.061
O4: C3 2.691, O5 2.734
O5: O4 2.734, H11 1.824

Double bond: C1=C2

SMILES: C=CCOO

---

atom x y z
C1 -3.460 -4.919 -1.671
C2 -4.058 -2.528 -2.176
C3 -2.448 -0.770 -3.716
C4 -1.418 1.356 -2.110
N5 -2.243 3.584 -2.488
C6 -1.290 5.698 -1.021
C7 0.463 0.597 -0.143
C8 -0.077 0.908 2.420
C9 1.635 0.141 4.249
C10 3.926 -0.945 3.519
C11 5.703 -1.743 5.402
N12 7.138 -2.391 6.923
C13 4.487 -1.263 0.963
C14 2.749 -0.510 -0.849
H15 -4.674 -6.101 -0.533
H16 -1.739 -5.754 -2.391
H17 -5.789 -1.732 -1.422
H18 -0.886 -1.836 -4.543
H19 -3.545 0.089 -5.230
H20 -0.885 7.239 -2.320
H21 -2.781 6.351 0.243
H22 0.397 5.290 0.094
H23 -1.857 1.742 2.979
H24 1.211 0.370 6.233
H25 6.265 -2.104 0.415
H26 3.183 -0.769 -2.828

Bonds of each atom but hydrogen, with their lengths:
C1: C2 2.516, H15 2.041, H16 2.044
C2: C1 2.516, C3 2.838, H17 2.049
C3: C2 2.838, C4 2.857, H18 2.064, H19 2.058
C4: C3 2.857, N5 2.406, C7 2.825
N5: C4 2.406, C6 2.744
C6: N5 2.744, H20 2.056, H21 2.061, H22 2.063
C7: C4 2.825, C8 2.638, C14 2.636
C8: C7 2.638, C9 2.620, H23 2.044
C9: C8 2.620, C10 2.638, H24 2.042
C10: C9 2.638, C11 2.709, C13 2.636
C11: C10 2.709, N12 2.189
N12: C11 2.189
C13: C10 2.636, C14 2.621, H25 2.042
C14: C7 2.636, C13 2.621, H26 2.043

Double bonds: C1=C2, C4=N5
Triple bond: C11#N12
Aromatic bonds: C7:C8, C7:C14, C8:C9, C9:C10, C10:C13, C13:C14

SMILES: C=CC/C(=N/C)c1ccc(C#N)cc1